**Bonds broken and formed, calculated (isolated molecules, 298.15 K, bond dissociation enthalpies in kJ/mol, ±2 kJ/mol)**

NCC[N+](=O)[O-] + chlorine, ClCl -> hydrogen chloride, Cl + NCC(Cl)[N+](=O)[O-]
Broken: H-C in NCC[N+](=O)[O-] 406, Cl-Cl in chlorine, ClCl 242
Formed: H-Cl in hydrogen chloride, Cl 431, C-Cl in NCC(Cl)[N+](=O)[O-] 324
ΔH = 648 - 755 = -107 kJ/mol

CC(=O)Oc1cc(C(C)C)[nH]n1 + ammonia, N -> CC(=O)ON + CC(C)c1ccn[nH]1
Broken: O-C in CC(=O)Oc1cc(C(C)C)[nH]n1 435, N-H in ammonia, N 449
Formed: O-N in CC(=O)ON 238, C-H in CC(C)c1ccn[nH]1 489
ΔH = 884 - 727 = 157 kJ/mol